Bond lengths and angles, computed (isolated molecules, atoms numbered as in the SMILES, hydrogens last):

COC/C=C/C=N/COC:

bond	length (Å)
C1-O2	1.412
O2-C3	1.415
C3-C4	1.496
C4=C5	1.338
C5-C6	1.456
C6=N7	1.275
N7-C8	1.431
C8-O9	1.408
O9-C10	1.409

angle	value (degrees)
C1-O2-C3	112.2
O2-C3-C4	112.6
C3-C4-C5	124.0
C4-C5-C6	122.4
C5-C6-N7	120.1
C6-N7-C8	118.9
N7-C8-O9	113.8
C8-O9-C10	111.1

COC/C=C\C=N/COC:

bond	length (Å)
C1-O2	1.409
O2-C3	1.410
C3-C4	1.494
C4=C5	1.341
C5-C6	1.463
C6=N7	1.277
N7-C8	1.449
C8-O9	1.396
O9-C10	1.413

angle	value (degrees)
C1-O2-C3	111.3
O2-C3-C4	107.5
C3-C4-C5	126.8
C4-C5-C6	124.2
C5-C6-N7	127.2
C6-N7-C8	119.0
N7-C8-O9	111.1
C8-O9-C10	112.3

COC/C=C/C=N/P(C)C:

bond	length (Å)
C1-O2	1.409
O2-C3	1.402
C3-C4	1.489
C4=C5	1.337
C5-C6	1.456
C6=N7	1.279
N7-P8	1.744
P8-C9	1.830
P8-C10	1.830

angle	value (degrees)
C1-O2-C3	111.5
O2-C3-C4	110.5
C3-C4-C5	124.9
C4-C5-C6	120.8
C5-C6-N7	122.0
C6-N7-P8	115.9
N7-P8-C9	97.6
N7-P8-C10	97.6
C9-P8-C10	98.3

COC/C=C/C=N\P(C)C:

bond	length (Å)
C1-O2	1.409
O2-C3	1.403
C3-C4	1.489
C4=C5	1.337
C5-C6	1.461
C6=N7	1.278
N7-P8	1.729
P8-C9	1.838
P8-C10	1.827

angle	value (degrees)
C1-O2-C3	111.5
O2-C3-C4	110.4
C3-C4-C5	124.6
C4-C5-C6	121.0
C5-C6-N7	127.9
C6-N7-P8	122.0
N7-P8-C9	100.4
N7-P8-C10	97.4
C9-P8-C10	98.4

COC/C=C\C=N/P(C)C:

bond	length (Å)
C1-O2	1.413
O2-C3	1.414
C3-C4	1.499
C4=C5	1.342
C5-C6	1.464
C6=N7	1.280
N7-P8	1.730
P8-C9	1.825
P8-C10	1.837

angle	value (degrees)
C1-O2-C3	112.0
O2-C3-C4	111.4
C3-C4-C5	127.3
C4-C5-C6	125.4
C5-C6-N7	126.7
C6-N7-P8	122.0
N7-P8-C9	97.5
N7-P8-C10	100.1
C9-P8-C10	98.8

COC/C=C\C=N\P(C)C:

bond	length (Å)
C1-O2	1.412
O2-C3	1.415
C3-C4	1.499
C4=C5	1.342
C5-C6	1.459
C6=N7	1.280
N7-P8	1.746
P8-C9	1.829
P8-C10	1.830

angle	value (degrees)
C1-O2-C3	112.0
O2-C3-C4	111.4
C3-C4-C5	127.5
C4-C5-C6	125.6
C5-C6-N7	120.3
C6-N7-P8	116.1
N7-P8-C9	97.4
N7-P8-C10	97.3
C9-P8-C10	98.4